Conformers (computed, gas phase, atoms numbered as in the SMILES, hydrogens last, ±0.4 kJ/mol)

C#C[C@@H]1CCS[C@H]1N

conformer  shape               relative energy (kJ/mol)
1          S6-C7-N8-H16 49°    0.00
2          S6-C7-N8-H16 48°    1.52
3          S6-C7-N8-H16 -38°   2.94
4          S6-C7-N8-H16 178°   6.67
5          S6-C7-N8-H16 -172°  9.09

C#C[C@@H]1CCSC[C@@H]1C(=O)Nc1ccccc1

conformer  shape                                                                                             relative energy (kJ/mol)
1          C7-C8-C9-O10 125°; C8-C9-N11-C12 -177°; C9-N11-C12-C13 175°; C2 on C3 axial; C9 on C8 equatorial  0.00
2          C7-C8-C9-O10 135°; C8-C9-N11-C12 -177°; C9-N11-C12-C13 173°; C2 on C3 axial; C9 on C8 equatorial  0.28
3          C7-C8-C9-O10 167°; C8-C9-N11-C12 -177°; C9-N11-C12-C13 175°; C2 on C3 axial; C9 on C8 equatorial  0.31
4          C7-C8-C9-O10 -11°; C8-C9-N11-C12 -3°; C9-N11-C12-C13 122°; C2 on C3 axial; C9 on C8 equatorial    11.09
5          C7-C8-C9-O10 -4°; C8-C9-N11-C12 176°; C9-N11-C12-C13 -172°                                        14.60

C#C[C@@H]1CCSC[C@H]1C(=O)Nc1ccccc1

conformer  shape                                                                                                 relative energy (kJ/mol)
1          C7-C8-C9-O10 -159°; C8-C9-N11-C12 179°; C9-N11-C12-C13 -171°; C2 on C3 axial; C9 on C8 axial          0.00
2          C7-C8-C9-O10 54°; C8-C9-N11-C12 -175°; C9-N11-C12-C13 -9°; C2 on C3 equatorial; C9 on C8 equatorial   0.95
3          C7-C8-C9-O10 57°; C8-C9-N11-C12 -178°; C9-N11-C12-C13 175°; C2 on C3 equatorial; C9 on C8 equatorial  0.97
4          C7-C8-C9-O10 63°; C8-C9-N11-C12 -5°; C9-N11-C12-C13 62°; C2 on C3 equatorial; C9 on C8 equatorial     13.02
5          C7-C8-C9-O10 16°; C8-C9-N11-C12 -175°; C9-N11-C12-C13 -3°                                             17.59

C#C[C@@H]1CCSC[C@@H]1N(C(C)=O)[C@@H]1CCCCSC1

conformer  shape                                                                                             relative energy (kJ/mol)
1          C7-C8-N9-C10 119°; C8-N9-C10-C11 9°; C8-N9-C13-C14 -121°; C2 on C3 axial; N9 on C8 equatorial     0.00
2          C7-C8-N9-C10 147°; C8-N9-C10-C11 -175°; C8-N9-C13-C14 -129°; C2 on C3 axial; N9 on C8 equatorial  4.74
3          C7-C8-N9-C10 -67°; C8-N9-C10-C11 -177°; C8-N9-C13-C14 67°                                         12.00
4          C7-C8-N9-C10 159°; C8-N9-C10-C11 -177°; C8-N9-C13-C14 68°; C2 on C3 axial; N9 on C8 equatorial    15.07

C#C[C@@H]1CCSC[C@@H]1N(C(C)=O)[C@H]1CCCCSC1

conformer  shape                                                                                            relative energy (kJ/mol)
1          C7-C8-N9-C10 135°; C8-N9-C10-C11 0°; C8-N9-C13-C14 110°; C2 on C3 axial; N9 on C8 equatorial     0.00
2          C7-C8-N9-C10 137°; C8-N9-C10-C11 2°; C8-N9-C13-C14 109°; C2 on C3 axial; N9 on C8 equatorial     1.37
3          C7-C8-N9-C10 147°; C8-N9-C10-C11 -178°; C8-N9-C13-C14 107°; C2 on C3 axial; N9 on C8 equatorial  5.93
4          C7-C8-N9-C10 -66°; C8-N9-C10-C11 -179°; C8-N9-C13-C14 -65°                                       7.43
5          C7-C8-N9-C10 -68°; C8-N9-C10-C11 -177°; C8-N9-C13-C14 -61°                                       9.31

C#C[C@@H]1CCSC[C@H]1N(C(C)=O)[C@@H]1CCCCSC1

conformer  shape                                                                                                 relative energy (kJ/mol)
1          C7-C8-N9-C10 69°; C8-N9-C10-C11 177°; C8-N9-C13-C14 54°; C2 on C3 equatorial; N9 on C8 equatorial     0.00
2          C7-C8-N9-C10 -114°; C8-N9-C10-C11 -5°; C8-N9-C13-C14 -114°; C2 on C3 equatorial; N9 on C8 equatorial  10.72
3          C7-C8-N9-C10 69°; C8-N9-C10-C11 179°; C8-N9-C13-C14 59°                                               16.38
4          C7-C8-N9-C10 -119°; C8-N9-C10-C11 -8°; C8-N9-C13-C14 38°; C2 on C3 equatorial; N9 on C8 equatorial    17.84